Calculated geometry of O=C(O)C[C@@H]1C(=O)N[C@@H]1c1ccncc1, C10H10N2O3 (isolated molecules, Å, at the energy minimum)

Rotational constants (GHz): 0.761, 0.549, 0.383

25
C10H10N2O3
H -3.4199 -0.2008 -1.7454
O 0.5854 -2.1969 -1.5612
H 1.0902 1.2463 -1.6516
C -1.1307 1.3290 0.8619
H 2.4920 -0.5094 -0.8783
H 0.4236 -1.0126 1.3309
C 0.5313 -2.2820 -0.3611
H -2.9664 1.4830 1.9673
C 0.9171 1.0187 -0.6001
H -0.5277 1.7736 1.6412
H -0.5028 -3.8341 -0.4120
C 1.8181 -0.1633 -0.0973
C -1.3968 0.3565 -1.2941
O 3.3749 0.8837 1.6086
H 1.6936 2.8749 0.4334
C -0.5564 0.9161 -0.3349
H -1.0015 0.0096 -2.2390
N -3.3129 0.6262 0.1333
H 1.9310 -1.8822 1.1733
O -0.1262 -3.2678 0.2733
C -2.7509 0.2331 -1.0136
C 1.1766 -1.3312 0.6090
C -2.5002 1.1650 1.0436
C 2.4878 0.8893 0.7989
N 1.6707 1.8756 0.3138